Conformers (calculated, isolated molecules, atoms numbered as in the SMILES, hydrogens last, ±0.1 kcal/mol)

CC(C)c1ncc(C(F)F)cc1C(=O)O

{"conformer": "1", "shape": "C1-C2-C4-N5 84°; C6-C7-C8-F9 -148°; C11-C12-C13-O14 -155°; C12-C13-O15-H26 -177°", "relative_energy_kcal_per_mol": 0.00}
{"conformer": "2", "shape": "C1-C2-C4-N5 -47°; C6-C7-C8-F9 -28°; C11-C12-C13-O14 31°; C12-C13-O15-H26 178°", "relative_energy_kcal_per_mol": 0.97}
{"conformer": "3", "shape": "C1-C2-C4-N5 44°; C6-C7-C8-F9 -145°; C11-C12-C13-O14 -27°; C12-C13-O15-H26 -178°", "relative_energy_kcal_per_mol": 1.14}
{"conformer": "4", "shape": "C1-C2-C4-N5 134°; C6-C7-C8-F9 147°; C11-C12-C13-O14 140°; C12-C13-O15-H26 176°", "relative_energy_kcal_per_mol": 3.10}
{"conformer": "5", "shape": "C1-C2-C4-N5 92°; C6-C7-C8-F9 -28°; C11-C12-C13-O14 48°; C12-C13-O15-H26 177°", "relative_energy_kcal_per_mol": 4.11}

C[C@@H]1CC[C@@H](OCC2NCCN2)[C@@H](NO)C1

{"conformer": "1", "shape": "C4-C5-O6-C7 -139°; C5-O6-C7-C8 -149°; O6-C7-C8-N9 -55°; C5-C13-N14-O15 -178°; C13-N14-O15-H37 123°; C1 on C2 axial; O6 on C5 axial; N14 on C13 equatorial; hydrogen bond N9-H···O6 2.24 Å; hydrogen bond N14-H···N12 2.19 Å", "relative_energy_kcal_per_mol": 0.00}
{"conformer": "2", "shape": "C4-C5-O6-C7 -169°; C5-O6-C7-C8 160°; O6-C7-C8-N9 53°; C5-C13-N14-O15 -161°; C13-N14-O15-H37 -127°; C1 on C2 equatorial; O6 on C5 equatorial; N14 on C13 axial; hydrogen bond N9-H···O6 2.21 Å", "relative_energy_kcal_per_mol": 0.44}
{"conformer": "3", "shape": "C4-C5-O6-C7 -165°; C5-O6-C7-C8 171°; O6-C7-C8-N9 -65°; C5-C13-N14-O15 -161°; C13-N14-O15-H37 -127°; C1 on C2 equatorial; O6 on C5 equatorial; N14 on C13 axial", "relative_energy_kcal_per_mol": 1.07}
{"conformer": "4", "shape": "C4-C5-O6-C7 -77°; C5-O6-C7-C8 -110°; O6-C7-C8-N9 48°; C5-C13-N14-O15 -164°; C13-N14-O15-H37 -126°; C1 on C2 equatorial; O6 on C5 equatorial; N14 on C13 axial", "relative_energy_kcal_per_mol": 2.97}
{"conformer": "5", "shape": "C4-C5-O6-C7 -180°; C5-O6-C7-C8 166°; O6-C7-C8-N9 179°; C5-C13-N14-O15 177°; C13-N14-O15-H37 127°; C1 on C2 equatorial; O6 on C5 equatorial; N14 on C13 axial", "relative_energy_kcal_per_mol": 3.78}

NC[C@@H](O[C@@]12S[C@]1(B(O)O)CNC[C@H]2N)S(=O)(=O)Nc1cn[nH]n1

{"conformer": "1", "shape": "H25-N1-C2-C3 -76°; N1-C2-C3-O4 -44°; C2-C3-O4-C5 -121°; C3-O4-C5-S6 61°; S6-C7-B8-O9 72°; hydrogen bond O9-H···N1 2.04 Å; hydrogen bond O9-H···O4 2.14 Å; hydrogen bond N19-H···N15 1.89 Å", "relative_energy_kcal_per_mol": 0.00}
{"conformer": "2", "shape": "H25-N1-C2-C3 -91°; N1-C2-C3-O4 169°; C2-C3-O4-C5 -134°; C3-O4-C5-S6 57°; S6-C7-B8-O9 175°; hydrogen bond N15-H···O18 2.13 Å; hydrogen bond N19-H···N1 2.27 Å", "relative_energy_kcal_per_mol": 13.57}